# Computed tautomeric equilibria (gas phase, 298.15 K, from a machine-learned potential, ±0.4 kcal/mol)

tautomer A: tautomer B, ΔH (A to B) (kcal/mol), ΔG (A to B) (kcal/mol)
CC(=O)NC1=NNCC1: CC(O)=NC1=NNCC1, 4.8, 5.9
CC(=O)NC1=NNCC1: CC(O)=NC1=CCNN1, 22.5, 23.6
CC(=O)NC1=NNCC1: C=C(O)NC1=NNCC1, 20.9, 21.8
CC(=O)NC1=NNCC1: C=C(O)N=C1CCNN1, 27.3, 28.4
CC(=O)OC1=NNCC1: C=C(O)OC1=NNCC1, 21.3, 22.4
CC(=O)OC1=NNCC1: CC(=O)OC1=CCNN1, 14.0, 14.0
CC(=O)OC1=NNCC1: C=C(O)OC1=CCNN1, 39.0, 40.0
COC(=O)C1=NNCC1: COC(O)=C1CCN=N1, 20.9, 20.5
COC(=O)C1=NNCC1: COC(=O)C1CCN=N1, 3.4, 3.3
CP(C)C1=NNCC1: CP(C)C1=CCNN1, 13.5, 13.4
CS(=O)(=O)C1=NNCC1: CS(=O)(=O)C1=CCNN1, 13.0, 13.1
FC1=NNCC1: FC1=CCNN1, 15.0, 14.9
O=[N+]([O-])C1=NNCC1: O=[N+]([O-])C1=CCNN1, 13.6, 13.6
O=[N+]([O-])C1=NNCC1: [O-][NH+](O)C1=CCN=N1, 31.3, 30.9
O=[N+]([O-])C1=NNCC1: [O-][N+](O)=C1CCN=N1, 8.8, 8.8
O=[N+]([O-])C1=NNCC1: O=[N+]([O-])C1CCN=N1, 0.1, 0.0
OB(O)C1=NNCC1: OB(O)C1=CCNN1, 16.9, 16.5
SC1=NNCC1: S=C1CCNN1, -1.1, -0.9
SC1=NNCC1: SC1=CCNN1, 13.5, 13.3
CC(=O)Cn1cccc1: CC(O)=Cn1cccc1, 7.2, 7.6
CC(=O)Cn1cccc1: C=C(O)Cn1cccc1, 10.8, 11.2
NC(=O)n1cccc1: N=C(O)n1cccc1, 14.4, 14.5
CC(=O)C1CCNCC1: CC(O)=C1CCNCC1, 11.5, 11.6
CC(=O)C1CCNCC1: C=C(O)C1CCNCC1, 10.6, 11.6